A distorted molecule: calculated positions (Å) and forces (eV/Å, ±0.009); atoms in the order of the SMILES, hydrogens last

O=C1OC[C@@H](O)[C@@H]1c1ccco1

Energy above the relaxed shape: 9.88 eV

{"atoms": ["O", "C", "O", "C", "C", "O", "C", "C", "C", "C", "C", "O", "H", "H", "H", "H", "H", "H", "H", "H"],
 "positions": [[2.26, 0.12, -1.57], [1.79, 0.55, -0.47], [2.78, 0.94, 0.46], [1.61, 1.61, 1.61], [0.42, 0.88, 1.4], [-0.73, 1.46, 1.89], [0.24, 0.75, -0.08], [-0.24, -0.49, -0.61], [-0.23, -1.36, -1.76], [-1.58, -2.32, -1.55], [-2.37, -1.43, -0.66], [-1.58, -0.63, -0.14], [2.12, 1.28, 2.4], [1.54, 2.43, 1.41], [0.49, -0.14, 1.76], [-1.4, 1.01, 1.8], [-0.06, 1.48, -0.67], [0.54, -1.55, -2.05], [-1.6, -3.07, -2.13], [-3.47, -1.64, -0.29]],
 "forces": [[-2.52, 1.37, 3.92], [4.37, -0.54, -4.1], [-5.91, 0.95, 1.04], [4.45, -14.37, 0.83], [-4.36, -2.82, -1.98], [10.53, 9.01, 3.09], [7.03, -3.99, 0.58], [-5.28, -3.69, -2.95], [-16.53, 2.53, 10.52], [2.41, 10.81, 4.28], [-1.33, -8.16, -4.31], [1.77, 5.31, 3.76], [1.74, -0.15, 3.17], [-0.67, 16.04, -3.45], [0.31, -0.24, 0.35], [-10.48, -7.78, -1.67], [-1.75, 4.2, -1.93], [14.87, -4.25, -6.92], [-1.34, -5.12, -3.79], [2.67, 0.89, -0.45]]}